## Conformers, calculated (gas phase, atoms numbered as in the SMILES, hydrogens last, from a machine-learned potential, ±0.1 kcal/mol)

### COc1cc(C(=O)Cc2nccnn2)nnn1

conformer: shape | ΔE (kcal/mol)
1: C1-O2-C3-C4 -179°; C4-C5-C6-O7 -12°; C5-C6-C8-C9 -58°; C6-C8-C9-N10 160° | 0.00
2: C1-O2-C3-C4 180°; C4-C5-C6-O7 10°; C5-C6-C8-C9 57°; C6-C8-C9-N10 -155° | 0.00
3: C1-O2-C3-C4 -180°; C4-C5-C6-O7 2°; C5-C6-C8-C9 179°; C6-C8-C9-N10 85° | 0.67
4: C1-O2-C3-C4 180°; C4-C5-C6-O7 -8°; C5-C6-C8-C9 -59°; C6-C8-C9-N10 -23° | 0.69

### C[Si](C)(C)/C=C/C(=O)OCC(=O)O

1: C1-Si2-C5-C6 119°; C5-C6-C7-O8 -1°; C6-C7-O9-C10 177°; C7-O9-C10-C11 -74°; O9-C10-C11-O12 -6° | 0.00
2: C1-Si2-C5-C6 -120°; C5-C6-C7-O8 179°; C6-C7-O9-C10 177°; C7-O9-C10-C11 -73°; O9-C10-C11-O12 -8° | 0.57
3: C1-Si2-C5-C6 121°; C5-C6-C7-O8 0°; C6-C7-O9-C10 -179°; C7-O9-C10-C11 71°; O9-C10-C11-O12 -169° | 0.73
4: C1-Si2-C5-C6 -60°; C5-C6-C7-O8 -1°; C6-C7-O9-C10 178°; C7-O9-C10-C11 -74°; O9-C10-C11-O12 -6° | 1.18
5: C1-Si2-C5-C6 -177°; C5-C6-C7-O8 177°; C6-C7-O9-C10 177°; C7-O9-C10-C11 -74°; O9-C10-C11-O12 -6° | 1.72

### C[Si](C)(C)/C=C\C(=O)OCC(=O)O

1: C1-Si2-C5-C6 -65°; C5-C6-C7-O8 4°; C6-C7-O9-C10 177°; C7-O9-C10-C11 -73°; O9-C10-C11-O12 -5° | 0.00
2: C1-Si2-C5-C6 63°; C5-C6-C7-O8 1°; C6-C7-O9-C10 177°; C7-O9-C10-C11 -74°; O9-C10-C11-O12 -5° | 0.00
3: C1-Si2-C5-C6 -63°; C5-C6-C7-O8 -1°; C6-C7-O9-C10 -180°; C7-O9-C10-C11 71°; O9-C10-C11-O12 -169° | 0.74
4: C1-Si2-C5-C6 -177°; C5-C6-C7-O8 173°; C6-C7-O9-C10 178°; C7-O9-C10-C11 -74°; O9-C10-C11-O12 -8° | 1.62
5: C1-Si2-C5-C6 64°; C5-C6-C7-O8 0°; C6-C7-O9-C10 -180°; C7-O9-C10-C11 180°; O9-C10-C11-O12 0° | 1.81